## Computed bonds broken and formed (gas phase, 298.15 K, bond dissociation enthalpies in kJ/mol, from a machine-learned potential, ±2 kJ/mol)

CC(=O)C(C)CBr + chlorine (ClCl) → CC(=O)C(C)Cl + ClCBr
Broken: C-C in CC(=O)C(C)CBr 335, Cl-Cl in chlorine (ClCl) 242
Formed: C-Cl in CC(=O)C(C)Cl 311, C-Cl in ClCBr 333
ΔH = 577 - 644 = -67 kJ/mol